Distorted molecules, calculated positions (Å) and forces (eV/Å, ±0.009). Atoms in the order of the SMILES, hydrogens last

O=[N+]([O-])/C=C/C=C\C=C\c1ccc([N+](=O)[O-])cc1:

Energy above the relaxed shape: 1.400 eV

28
positions, forces
O -1.993 2.813 -3.918 -0.099 -1.036 -0.444
N -2.860 3.492 -3.401 1.312 2.576 -0.841
O -3.446 4.426 -4.000 -0.154 -1.385 0.795
C -2.940 3.489 -1.982 -3.005 1.901 0.985
C -2.276 2.680 -1.188 2.666 -2.270 -2.682
C -2.417 2.547 0.174 -0.048 -0.452 2.643
C -1.752 1.657 1.000 0.032 1.235 -3.057
C -0.722 0.757 0.584 -0.542 -0.674 0.765
C -0.155 -0.122 1.454 -0.950 1.928 1.617
C 0.841 -1.064 1.140 1.024 -2.317 0.334
C 1.320 -1.222 -0.163 2.572 -2.753 1.482
C 2.313 -2.258 -0.388 -1.524 1.558 0.538
C 2.685 -3.064 0.678 0.192 0.150 -0.819
N 3.640 -4.094 0.343 2.014 -3.557 4.602
O 3.993 -4.872 1.393 -1.298 2.546 -3.298
O 4.137 -4.271 -0.740 -0.524 0.646 -0.458
C 2.217 -2.935 2.009 -0.242 -0.382 -1.445
C 1.272 -1.983 2.215 -0.917 2.396 -0.612
H -3.689 4.216 -1.575 0.756 -0.773 -0.713
H -1.535 2.015 -1.704 -0.775 0.594 0.422
H -3.166 3.198 0.593 -0.132 0.017 0.509
H -2.012 1.686 1.989 -0.503 -0.083 2.390
H -0.516 0.676 -0.460 0.247 0.058 -0.466
H -0.384 -0.014 2.554 -0.015 -0.135 -1.304
H 1.124 -0.599 -0.975 -0.660 0.974 -0.923
H 2.752 -2.366 -1.378 -0.070 -0.212 0.392
H 2.475 -3.657 2.748 0.419 -0.164 0.311
H 0.865 -1.769 3.221 0.228 -0.384 -0.723

C#CC/C=C/C=N\C(=C)C:

Energy above the relaxed shape: 0.723 eV

21
positions, forces
C -0.092 2.013 -2.845 -0.145 -1.709 0.091
C -0.279 0.815 -2.882 -0.141 0.443 -0.429
C -0.605 -0.617 -3.007 -2.381 1.230 1.802
C -0.611 -1.316 -1.668 0.173 -0.856 -0.275
C -0.299 -0.783 -0.493 -0.039 0.212 0.513
C -0.280 -1.588 0.758 -0.701 0.029 -1.204
N -0.015 -1.136 1.911 -0.739 -4.189 0.018
C 0.249 0.099 2.240 0.878 5.155 -0.215
C -0.628 1.127 2.134 -1.222 -0.584 -0.191
C 1.669 0.387 2.637 0.398 2.340 -0.336
H 0.140 3.022 -2.729 0.141 0.873 0.024
H -1.664 -0.725 -3.389 1.192 0.157 -0.043
H 0.066 -1.102 -3.632 1.091 -0.870 -1.376
H -0.856 -2.377 -1.703 -0.001 0.082 -0.097
H -0.103 0.285 -0.482 0.205 -0.122 0.410
H -0.590 -2.661 0.636 0.516 0.947 0.266
H -1.675 0.876 1.830 0.984 0.455 0.267
H -0.391 2.166 2.383 -0.011 -0.668 0.051
H 1.832 1.548 2.886 -0.410 -2.720 -0.605
H 2.363 0.077 1.830 -0.312 0.256 0.398
H 1.882 -0.197 3.495 0.523 -0.459 0.933

FC(=S)CS:

Energy above the relaxed shape: 0.514 eV

8
positions, forces
F 1.213 -1.424 -0.622 -0.019 -0.003 0.003
C 0.989 -0.252 -0.023 0.075 0.064 -0.009
S 2.021 0.356 1.044 0.010 -0.016 -0.012
C -0.306 0.337 -0.470 -0.004 0.183 0.754
S -1.674 -0.468 0.458 -1.492 -2.506 -6.668
H -0.427 0.186 -1.542 -0.331 -0.195 0.145
H -0.336 1.396 -0.240 0.123 0.027 -0.091
H -1.450 -0.076 1.545 1.638 2.445 5.879